**Geometry and vibrations (computed, gas phase, Å, at the energy minimum)**

CC(C)n1ncc(C[C@@H]2CC[C@H](Br)[C@@H]2C(C)(C)C)n1, C15H26BrN3:

45
CC(C)n1ncc(C[C@@H]2CC[C@H](Br)[C@@H]2C(C)(C)C)n1
C -2.40 1.70 -1.32
H -3.39 1.76 -1.76
C -3.15 0.48 1.73
N 3.45 -0.14 0.65
H 2.28 2.61 1.50
H -3.80 -0.10 2.39
H 5.42 -1.93 -1.44
H 0.43 2.19 -1.02
C 4.57 -1.30 -1.18
H -3.31 -2.20 1.30
H -5.14 -0.81 0.46
H 4.65 -0.37 -1.73
H 5.28 -2.98 0.91
C -2.10 0.35 -0.67
H 3.51 -2.85 0.86
C 4.55 -1.05 0.32
H 0.72 0.92 -2.20
H 4.42 -2.12 2.19
H -4.47 -0.82 -1.17
C -2.60 -1.70 0.63
C 0.01 0.63 0.90
C -1.26 1.85 -2.31
H -0.32 1.61 1.23
H -0.34 -0.10 1.62
C -0.04 1.35 -1.54
C 2.43 1.60 1.19
N 3.67 1.10 1.03
H 5.44 -0.50 0.62
H -2.26 -0.31 -1.54
H -3.58 1.47 1.62
H -4.85 0.71 -0.37
H 3.66 -1.81 -1.48
C -3.05 -0.25 0.39
H -1.15 2.86 -2.69
H -1.48 1.19 -3.16
C -4.46 -0.29 -0.21
C 1.50 0.60 0.89
C 4.43 -2.33 1.12
H -1.61 -1.75 1.09
H -0.20 -0.67 -0.76
H -2.19 0.59 2.23
Br -2.35 3.24 -0.09
N 2.19 -0.50 0.54
C -0.55 0.33 -0.49
H -2.57 -2.26 -0.30

Vibrational wavenumbers, cm⁻¹: 9, 25, 34, 49, 56, 89, 104, 119, 133, 148, 202, 212, 223, 240, 253, 266, 271, 288, 302, 305, 322, 343, 373, 381, 385, 420, 454, 482, 514, 541, 545, 631, 655, 695, 699, 742, 762, 815, 831, 846, 862, 885, 915, 942, 942, 947, 953, 959, 964, 965, 1013, 1019, 1025, 1043, 1050, 1058, 1061, 1093, 1117, 1144, 1164, 1167, 1175, 1199, 1202, 1218, 1230, 1256, 1264, 1269, 1296, 1300, 1312, 1327, 1337, 1344, 1349, 1357, 1364, 1386, 1395, 1400, 1402, 1406, 1408, 1422, 1426, 1436, 1459, 1483, 1488, 1490, 1492, 1494, 1498, 1499, 1505, 1506, 1513, 1517, 1521, 1527, 1558, 2949, 3021, 3026, 3036, 3043, 3045, 3050, 3057, 3058, 3064, 3095, 3099, 3101, 3104, 3108, 3112, 3116, 3121, 3124, 3128, 3132, 3133, 3141, 3142, 3159, 3268
Zero-point energy: 10.819 eV
Entropy at 298.15 K (vibrations below 60 cm^-1 counted as 60): 619.8 J/(mol K)
Rotational constants (GHz): 0.516, 0.154, 0.138

CC(=O)O[C@@H](F)COc1ccccc1, C10H11FO3:

25
CC(=O)O[C@@H](F)COc1ccccc1
C 0.31 0.92 1.20
C 0.50 2.28 0.96
C -0.41 -1.52 -4.13
O -0.71 -1.59 -1.80
C -1.50 -1.60 -0.65
H 2.49 3.04 3.60
H -2.40 -1.01 -0.80
O -2.57 -1.34 -3.06
H 0.03 2.72 0.09
C 0.90 0.32 2.31
C 1.88 2.45 2.93
H 1.42 4.09 1.61
C 1.68 1.10 3.17
H 0.37 -0.78 -3.99
C -1.38 -1.47 -2.99
O -0.47 0.26 0.30
H 2.13 0.63 4.03
F -1.87 -2.89 -0.39
H -1.20 -1.31 1.44
H 0.77 -0.73 2.52
H -0.95 -1.35 -5.06
C -0.66 -1.12 0.51
H 0.29 -1.66 0.51
C 1.28 3.04 1.81
H 0.06 -2.50 -4.14

Vibrational wavenumbers, cm⁻¹: 29, 37, 40, 74, 104, 119, 146, 200, 233, 246, 308, 396, 419, 457, 513, 516, 565, 598, 615, 623, 673, 702, 764, 831, 836, 881, 901, 974, 979, 998, 1015, 1035, 1046, 1074, 1091, 1100, 1114, 1148, 1172, 1172, 1197, 1253, 1271, 1289, 1331, 1354, 1360, 1404, 1423, 1458, 1480, 1487, 1493, 1513, 1536, 1640, 1654, 1832, 3032, 3066, 3088, 3140, 3142, 3185, 3186, 3193, 3206, 3213, 3218
Zero-point energy: 5.355 eV
Entropy at 298.15 K (vibrations below 60 cm^-1 counted as 60): 486.6 J/(mol K)
Rotational constants (GHz): 1.573, 0.294, 0.265

CON1C[C@@H](NC(C)=O)CC1=O, C7H12N2O3:

24
CON1C[C@@H](NC(C)=O)CC1=O
O -0.54 -2.52 -1.15
O -2.42 -0.65 -2.03
H 3.23 1.84 0.71
O 1.41 0.85 2.55
H 2.64 3.06 1.82
N -0.71 -1.26 -0.61
H -0.20 -1.81 -3.07
C -1.79 -0.51 -1.01
H 0.19 1.75 -0.20
C 0.28 -2.43 -2.31
C -0.83 0.35 1.04
C 2.36 2.41 1.00
H 0.68 -1.23 0.97
H -0.94 -1.80 1.41
C 1.30 1.45 1.50
H -2.14 1.52 -0.30
C -2.02 0.51 0.09
H 2.03 3.01 0.15
H 0.38 -3.45 -2.67
C -0.38 -1.10 0.79
H -1.08 0.50 2.08
N 0.22 1.29 0.69
H -2.95 0.24 0.59
H 1.26 -2.03 -2.05

Vibrational wavenumbers, cm⁻¹: 39, 52, 60, 76, 88, 118, 183, 196, 200, 309, 318, 357, 370, 444, 448, 515, 584, 607, 635, 661, 714, 810, 892, 914, 956, 1003, 1010, 1029, 1061, 1078, 1099, 1125, 1180, 1190, 1225, 1244, 1249, 1271, 1282, 1309, 1330, 1391, 1408, 1414, 1465, 1470, 1479, 1489, 1495, 1517, 1532, 1544, 1745, 1796, 3035, 3038, 3058, 3073, 3119, 3122, 3130, 3138, 3140, 3156, 3159, 3653
Zero-point energy: 5.381 eV
Entropy at 298.15 K (vibrations below 60 cm^-1 counted as 60): 476.2 J/(mol K)
Rotational constants (GHz): 1.619, 0.550, 0.496

O=C(O)CC/N=C/[C@@H]1CO1, C6H9NO3:

19
O=C(O)CC/N=C/[C@@H]1CO1
C -0.83 -1.37 -0.84
H -1.13 -2.22 1.12
C 2.24 0.68 -0.51
H -1.31 -0.64 -1.49
C -1.64 -1.56 0.43
H 3.22 2.42 0.42
H 0.27 0.85 -1.44
C 0.90 0.17 -0.86
H -2.50 0.44 2.75
O -2.32 -0.43 2.39
C -1.92 -0.25 1.12
C 2.42 2.11 -0.24
O -1.83 0.84 0.62
N 0.53 -0.98 -0.49
H 2.91 -0.04 -0.05
H -0.77 -2.33 -1.36
H 1.55 2.76 -0.30
O 2.83 1.55 -1.48
H -2.61 -2.01 0.20

Vibrational wavenumbers, cm⁻¹: 34, 48, 70, 133, 142, 191, 266, 340, 435, 451, 476, 528, 558, 632, 667, 824, 847, 872, 908, 921, 983, 1018, 1082, 1088, 1100, 1158, 1166, 1174, 1211, 1246, 1261, 1269, 1322, 1337, 1390, 1427, 1443, 1460, 1498, 1528, 1730, 1814, 3018, 3046, 3060, 3095, 3112, 3121, 3173, 3211, 3771
Zero-point energy: 4.132 eV
Entropy at 298.15 K (vibrations below 60 cm^-1 counted as 60): 421.0 J/(mol K)
Rotational constants (GHz): 2.618, 0.651, 0.567